Calculated conformers (gas phase, atoms numbered as in the SMILES, hydrogens last, ±0.1 kcal/mol)

**C=C[C@H](N/C=C\C)C(F)F**

conformer	shape	energy above the lowest (kcal/mol)
1	C1-C2-C3-N4 -131°; C2-C3-N4-C5 61°; C3-N4-C5-C6 149°; C2-C3-C8-F9 -67°	0.00
2	C1-C2-C3-N4 12°; C2-C3-N4-C5 71°; C3-N4-C5-C6 158°; C2-C3-C8-F9 -61°	0.17
3	C1-C2-C3-N4 -15°; C2-C3-N4-C5 -70°; C3-N4-C5-C6 -140°; C2-C3-C8-F9 -58°	0.25
4	C1-C2-C3-N4 -118°; C2-C3-N4-C5 69°; C3-N4-C5-C6 -146°; C2-C3-C8-F9 -173°	0.91
5	C1-C2-C3-N4 -131°; C2-C3-N4-C5 156°; C3-N4-C5-C6 148°; C2-C3-C8-F9 -175°	1.17

**C=C[C@H](N/C=C\C)S(C)(=O)=O**

conformer	shape	energy above the lowest (kcal/mol)
1	C1-C2-C3-N4 -9°; C2-C3-N4-C5 152°; C3-N4-C5-C6 143°; C2-C3-S8-C9 -167°	0.00
2	C1-C2-C3-N4 -18°; C2-C3-N4-C5 -61°; C3-N4-C5-C6 -139°; C2-C3-S8-C9 59°	1.14
3	C1-C2-C3-N4 11°; C2-C3-N4-C5 72°; C3-N4-C5-C6 149°; C2-C3-S8-C9 57°; hydrogen bond N4-H···O10 2.28 Å	1.24
4	C1-C2-C3-N4 -144°; C2-C3-N4-C5 60°; C3-N4-C5-C6 144°; C2-C3-S8-C9 52°; hydrogen bond N4-H···O10 2.30 Å	1.46
5	C1-C2-C3-N4 -122°; C2-C3-N4-C5 72°; C3-N4-C5-C6 -143°; C2-C3-S8-C9 -174°	1.89

**C=C[C@H](N/C=C/C)[Si](C)(C)C**

conformer	shape	energy above the lowest (kcal/mol)
1	C1-C2-C3-N4 12°; C2-C3-N4-C5 66°; C3-N4-C5-C6 -150°; C2-C3-Si8-C9 75°	0.00
2	C1-C2-C3-N4 -142°; C2-C3-N4-C5 63°; C3-N4-C5-C6 13°; C2-C3-Si8-C9 -54°	0.22
3	C1-C2-C3-N4 -138°; C2-C3-N4-C5 66°; C3-N4-C5-C6 143°; C2-C3-Si8-C9 50°	0.31
4	C1-C2-C3-N4 -132°; C2-C3-N4-C5 60°; C3-N4-C5-C6 -143°; C2-C3-Si8-C9 -174°	1.00
5	C1-C2-C3-N4 7°; C2-C3-N4-C5 148°; C3-N4-C5-C6 -13°; C2-C3-Si8-C9 -53°	1.33